## Conformers, calculated (gas phase, atoms numbered as in the SMILES, hydrogens last, machine-learned potential, ±0.004 eV)

### CC(C)[C@@H](C(=O)O)[P@@](CCl)c1nn[nH]c1Cl

conformer,shape,energy above the lowest (eV)
1,C1-C2-C4-C5 58°; C2-C4-C5-O6 33°; C4-C5-O7-H25 -174°; C2-C4-P8-C9 165°; C4-P8-C9-Cl10 -72°,0.000
2,C1-C2-C4-C5 54°; C2-C4-C5-O6 -123°; C4-C5-O7-H25 12°; C2-C4-P8-C9 -154°; C4-P8-C9-Cl10 175°; hydrogen bond O7-H···N12 1.81 Å,0.009
3,C1-C2-C4-C5 -76°; C2-C4-C5-O6 30°; C4-C5-O7-H25 -173°; C2-C4-P8-C9 158°; C4-P8-C9-Cl10 -72°,0.023
4,C1-C2-C4-C5 56°; C2-C4-C5-O6 28°; C4-C5-O7-H25 -7°; C2-C4-P8-C9 53°; C4-P8-C9-Cl10 50°; hydrogen bond O7-H···N12 1.86 Å,0.074
5,C1-C2-C4-C5 -177°; C2-C4-C5-O6 41°; C4-C5-O7-H25 -179°; C2-C4-P8-C9 -169°; C4-P8-C9-Cl10 176°,0.096

### CC(C)[C@@H](C(=O)OCN)c1nc([N+](=O)[O-])sc1CN

conformer,shape,energy above the lowest (eV)
1,C1-C2-C4-C5 179°; C2-C4-C5-O6 65°; C4-C5-O7-C8 180°; C5-O7-C8-N9 -73°; O7-C8-N9-H30 66°,0.000
2,C1-C2-C4-C5 -63°; C2-C4-C5-O6 147°; C4-C5-O7-C8 -176°; C5-O7-C8-N9 73°; O7-C8-N9-H30 60°; hydrogen bond N19-H···O6 2.22 Å,0.022
3,C1-C2-C4-C5 -54°; C2-C4-C5-O6 127°; C4-C5-O7-C8 179°; C5-O7-C8-N9 73°; O7-C8-N9-H30 60°,0.083
4,C1-C2-C4-C5 -178°; C2-C4-C5-O6 43°; C4-C5-O7-C8 -177°; C5-O7-C8-N9 177°; O7-C8-N9-H30 62°,0.104
5,C1-C2-C4-C5 176°; C2-C4-C5-O6 -121°; C4-C5-O7-C8 176°; C5-O7-C8-N9 -72°; O7-C8-N9-H30 -59°,0.129

### CC(C)[C@@H](C(=O)c1n[nH]cc1NC(=O)CBr)[C@@H](C)CC(F)F

conformer,shape,energy above the lowest (eV)
1,C1-C2-C4-C5 57°; C2-C4-C5-O6 81°; C4-C5-C7-N8 -5°; C10-C11-N12-C13 2°; C11-N12-C13-O14 0°; hydrogen bond N12-H···O6 2.07 Å,0.000
2,C1-C2-C4-C5 -175°; C2-C4-C5-O6 56°; C4-C5-C7-N8 2°; C10-C11-N12-C13 -1°; C11-N12-C13-O14 0°; hydrogen bond N12-H···O6 2.07 Å,0.004
3,C1-C2-C4-C5 60°; C2-C4-C5-O6 38°; C4-C5-C7-N8 5°; C10-C11-N12-C13 0°; C11-N12-C13-O14 0°; hydrogen bond N12-H···O6 2.09 Å,0.059
4,C1-C2-C4-C5 86°; C2-C4-C5-O6 83°; C4-C5-C7-N8 -6°; C10-C11-N12-C13 2°; C11-N12-C13-O14 0°; hydrogen bond N12-H···O6 2.07 Å,0.168
5,C1-C2-C4-C5 55°; C2-C4-C5-O6 29°; C4-C5-C7-N8 4°; C10-C11-N12-C13 0°; C11-N12-C13-O14 0°; hydrogen bond N12-H···O6 2.07 Å,0.173

### CC(C)[C@@H](C(=O)c1n[nH]cc1NC(=O)CBr)[C@H](C)CC(F)F

conformer,shape,energy above the lowest (eV)
1,C1-C2-C4-C5 -176°; C2-C4-C5-O6 55°; C4-C5-C7-N8 1°; C10-C11-N12-C13 0°; C11-N12-C13-O14 0°; hydrogen bond N12-H···O6 2.07 Å,0.000
2,C1-C2-C4-C5 61°; C2-C4-C5-O6 52°; C4-C5-C7-N8 0°; C10-C11-N12-C13 0°; C11-N12-C13-O14 0°; hydrogen bond N12-H···O6 2.07 Å,0.080
3,C1-C2-C4-C5 55°; C2-C4-C5-O6 76°; C4-C5-C7-N8 -4°; C10-C11-N12-C13 1°; C11-N12-C13-O14 0°; hydrogen bond N12-H···O6 2.07 Å,0.088
4,C1-C2-C4-C5 -78°; C2-C4-C5-O6 34°; C4-C5-C7-N8 5°; C10-C11-N12-C13 -1°; C11-N12-C13-O14 -1°; hydrogen bond N12-H···O6 2.06 Å,0.178
5,C1-C2-C4-C5 -82°; C2-C4-C5-O6 90°; C4-C5-C7-N8 -6°; C10-C11-N12-C13 1°; C11-N12-C13-O14 0°; hydrogen bond N12-H···O6 2.08 Å,0.188